Bonds broken and formed (computed, isolated molecules, 298.15 K, bond dissociation enthalpies in kJ/mol, from a machine-learned potential, ±2 kJ/mol)

C=C(C)C=C=CCCC(=O)O + Cl → C=C(C)C=C=CCl + CCC(=O)O; broken C-C in C=C(C)C=C=CCCC(=O)O 312.9, Cl-H in Cl 431.1; formed C-Cl in C=C(C)C=C=CCl 273.0, C-H in CCC(=O)O 426.3; ΔH 744.0 - 699.3 = 44.7 kJ/mol